## Geometry, computed (isolated molecules, Å, at the energy minimum)

37
C14H18N2OS2
H -2.7560 -2.0215 -0.2569
S 1.9820 -1.1216 1.6482
O 1.0198 -1.9872 -5.5131
H 2.9664 1.4326 1.0200
C 0.2832 0.5427 -3.0955
C -2.4066 -1.2019 0.3693
C -0.7489 0.3521 2.2989
N 0.1792 -1.0565 -6.2190
C -0.8506 1.5780 0.1568
H 1.6047 0.0622 3.7115
C -0.0117 2.1527 -0.9888
H 1.5616 -1.6909 3.8763
C 0.4520 -0.3362 -4.1900
C 1.2172 0.2201 0.6863
C 1.1501 -1.4972 -4.2875
H -1.8355 0.4482 2.3355
C 1.8878 1.5591 0.9690
C -0.9226 -0.9571 0.1238
H -0.5105 3.0533 -1.3486
H -0.6613 -1.7610 2.7736
H 1.7500 -2.0466 -3.5859
H -2.6084 -1.4736 1.4049
H -0.9171 2.3706 0.9046
H -0.7127 -0.6935 4.1709
H 1.4587 -0.0646 -0.3413
C 1.2206 -0.8566 3.2648
C 0.1484 1.2584 -2.1315
H -1.8635 1.4035 -0.2100
H -0.7501 -0.8486 -0.9483
C -0.2945 -0.8123 3.1687
H -0.3606 -1.8375 0.4382
H -0.3539 1.2762 2.7326
H -3.0170 -0.3305 0.1308
N -0.1241 -0.1321 -5.4364
S 1.5994 2.7593 -0.3691
C -0.3235 0.2808 0.8215
H 1.5481 1.9770 1.9159

Structure: CC[C@@]12CCCS[C@@H]1CS[C@@H](C#Cc1conn1)C2

37
C14H18N2OS2
H -1.8516 2.6114 4.0284
H 0.2101 2.9093 2.6716
N 2.5976 -3.3830 -4.0259
H -1.8220 -1.0032 1.7577
H -0.3517 3.0409 0.3390
C -0.5793 -0.7533 -1.2403
H -0.8486 0.1069 -1.8564
C 1.7171 2.5566 0.0430
H 2.3579 1.7391 -0.2875
N 2.9337 -4.3694 -4.7142
C 0.2370 2.2074 -0.0471
C 0.3223 -0.3141 -0.0874
H 1.9357 3.4162 -0.5884
H 1.3163 -0.0966 -0.4814
H -3.3729 -0.4666 1.1078
H 0.5137 1.7983 4.0026
C 1.2919 -3.5209 -3.5771
H -0.0433 2.1034 -1.1001
O 1.8199 -5.2772 -4.7740
C 0.8527 -4.7089 -4.0658
C -1.5224 1.8351 3.3391
C 0.6389 -2.5575 -2.7728
C -0.0318 1.9200 3.0642
C -1.7478 0.8959 0.7064
H 2.0076 2.8162 1.0602
H 0.1132 -0.1379 2.5252
H 0.4310 -1.1665 0.5862
S -2.1167 -1.5107 -0.5922
C 0.3958 0.8279 2.0941
H -1.7776 0.8690 3.7781
C -0.1994 0.9219 0.6802
H -2.1106 1.2501 -0.2633
H -0.0827 -5.2295 -3.9794
S -2.4888 2.1110 1.8388
H 1.4833 0.8056 2.0032
C 0.0750 -1.7393 -2.0876
C -2.3036 -0.5073 0.9151

Structure: CC[C@@]12CCCS[C@@H]1CS[C@H](C#Cc1conn1)C2

28
C9H17NS
H -0.5584 1.3501 -2.8565
H 3.7043 -0.5774 1.7276
C 0.0464 1.2454 1.0743
C -1.4608 1.1638 -2.2529
C -0.3905 1.9074 -0.2202
H -2.0849 2.0555 -2.2810
H 0.8881 1.7499 1.5465
C -1.0917 -1.6267 -0.8024
C -1.7071 -1.7884 0.5773
C 2.6318 -0.4587 1.8726
C -0.2852 -0.3382 -0.7556
H -0.7841 1.2288 1.7766
H -1.8499 -1.5894 -1.5859
H 2.0938 -1.3376 -0.0125
H 2.2796 -1.3002 2.4681
H -2.0165 0.3476 -2.7106
C 1.9131 -0.4079 0.5319
H 0.4923 -0.3307 -1.5381
C 0.4027 -0.1928 0.6335
H 2.4723 0.4521 2.4493
H -2.4994 -1.0591 0.7372
H 2.3231 0.4041 -0.0772
H -2.0908 -2.7886 0.7644
S -0.3322 -1.4815 1.7139
N -1.1343 0.8449 -0.8792
H 0.4850 2.2099 -0.8210
H -1.0193 2.7849 -0.0734
H -0.4272 -2.4672 -1.0068

Structure: CC[C@@]12CCN(C)[C@@H]1CCS2

28
C9H17NS
H 0.5514 -2.2588 0.8926
H 2.2945 1.2160 -2.0192
H -3.8472 -0.0356 0.0775
C -1.7019 0.1809 -0.0143
H 2.9844 -0.3240 -1.4560
H -0.1698 2.5420 2.2964
C -0.1274 -1.7820 0.1876
H 1.3894 1.7744 2.5979
H -0.0487 -1.8765 -2.0238
N 0.8762 -0.1235 -1.2853
C 0.5760 -1.5709 -1.1844
H 1.7001 -0.1406 0.6470
H -2.9864 -1.5494 0.3064
C -0.4120 -0.3459 0.6290
H -1.7742 1.2556 0.1572
C 0.8139 1.7704 0.4895
C -2.9614 -0.4827 0.5262
H 2.0809 -0.2444 -2.9825
H 0.0467 2.3012 -0.0708
H -1.6306 0.0376 -1.0940
S -0.3360 0.1111 2.3856
H 1.5005 -2.1590 -1.2242
C 0.4838 1.7267 1.9978
H 1.7640 2.2780 0.3278
H -3.0292 -0.3570 1.6061
H -1.0179 -2.3991 0.1021
C 2.1255 0.1417 -1.9653
C 0.8555 0.3139 0.0931

Structure: CC[C@@]12CCN(C)[C@H]1CCS2